Enthalpies of homolysis (computed, gas phase, 298.15 K, ±0.6 kcal/mol)

**NCC(CCBr)Cc1ccccc1**

bond	radicals formed	enthalpy of homolysis (kcal/mol)
C-N	amino radical ([NH2]) + [CH2]C(CCBr)Cc1ccccc1	86.0
C-C	[CH2]N + BrCC[CH]Cc1ccccc1	81.4
C-C	NC[CH]Cc1ccccc1 + [CH2]CBr	87.5
C-C	[CH2]C(CN)Cc1ccccc1 + [CH2]Br	89.5
C-Br	[CH2]CC(CN)Cc1ccccc1 + bromine atom ([Br])	71.1
C-C	NC[CH]CCBr + benzyl radical ([CH2]c1ccccc1)	76.6
C-C	[CH2]C(CN)CCBr + phenyl radical ([c]1ccccc1)	103.1
N-H	[NH]CC(CCBr)Cc1ccccc1 + hydrogen atom ([H])	98.6
C-H	N[CH]C(CCBr)Cc1ccccc1 + hydrogen atom ([H])	93.0
C-H	NC[C](CCBr)Cc1ccccc1 + hydrogen atom ([H])	96.6
C-H	NCC([CH]CBr)Cc1ccccc1 + hydrogen atom ([H])	95.5
C-H	NCC(C[CH]Br)Cc1ccccc1 + hydrogen atom ([H])	98.1
C-H	NCC([CH]c1ccccc1)CCBr + hydrogen atom ([H])	87.7
C-H	NCC(CCBr)Cc1[c]cccc1 + hydrogen atom ([H])	112.2
C-H	NCC(CCBr)Cc1c[c]ccc1 + hydrogen atom ([H])	112.4
C-H	NCC(CCBr)Cc1cc[c]cc1 + hydrogen atom ([H])	112.8

**O=C(C=CC(F)F)Cc1cccs1**

bond	radicals formed	enthalpy of homolysis (kcal/mol)
C-C	O=[C]Cc1cccs1 + [CH]=CC(F)F	95.8
C-C	[CH]=CC(=O)Cc1cccs1 + F[CH]F	103.3
C-F	O=C(C=C[CH]F)Cc1cccs1 + fluorine atom ([F])	99.6
C-C	O=[C]C=CC(F)F + [CH2]c1cccs1	69.2
C-C	[CH2]C(=O)C=CC(F)F + [c]1cccs1	100.9
C-H	O=C([C]=CC(F)F)Cc1cccs1 + hydrogen atom ([H])	107.9
C-H	O=C(C=[C]C(F)F)Cc1cccs1 + hydrogen atom ([H])	111.9
C-H	O=C(C=C[C](F)F)Cc1cccs1 + hydrogen atom ([H])	84.1
C-H	O=C([CH]c1cccs1)C=CC(F)F + hydrogen atom ([H])	77.7
C-H	O=C(C=CC(F)F)Cc1[c]ccs1 + hydrogen atom ([H])	115.6
C-H	O=C(C=CC(F)F)Cc1c[c]cs1 + hydrogen atom ([H])	115.6
C-H	O=C(C=CC(F)F)Cc1cc[c]s1 + hydrogen atom ([H])	117.8

**CC(C)c1cc2ccc(S)cc2o1**

bond	radicals formed	enthalpy of homolysis (kcal/mol)
C-C	methyl radical ([CH3]) + C[CH]c1cc2ccc(S)cc2o1	73.2
C-C	isopropyl radical (C[CH]C) + Sc1ccc2c[c]oc2c1	111.5
C-S	CC(C)c1cc2cc[c]cc2o1 + sulfanyl radical ([SH])	87.6
C-H	[CH2]C(C)c1cc2ccc(S)cc2o1 + hydrogen atom ([H])	102.8
C-H	C[C](C)c1cc2ccc(S)cc2o1 + hydrogen atom ([H])	81.9
C-H	CC(C)c1[c]c2ccc(S)cc2o1 + hydrogen atom ([H])	120.0
C-H	CC(C)c1cc2[c]cc(S)cc2o1 + hydrogen atom ([H])	113.4
C-H	CC(C)c1cc2c[c]c(S)cc2o1 + hydrogen atom ([H])	113.5
S-H	CC(C)c1cc2ccc([S])cc2o1 + hydrogen atom ([H])	78.0
C-H	CC(C)c1cc2ccc(S)[c]c2o1 + hydrogen atom ([H])	115.0

**CCc1nc(CN)cs1**

bond	radicals formed	enthalpy of homolysis (kcal/mol)
C-C	methyl radical ([CH3]) + [CH2]c1nc(CN)cs1	77.0
C-C	ethyl radical ([CH2]C) + NCc1cs[c]n1	103.3
C-C	CCc1n[c]cs1 + [CH2]N	99.0
C-N	[CH2]c1csc(CC)n1 + amino radical ([NH2])	74.3
C-H	[CH2]Cc1nc(CN)cs1 + hydrogen atom ([H])	101.7
C-H	C[CH]c1nc(CN)cs1 + hydrogen atom ([H])	85.6
C-H	CCc1nc([CH]N)cs1 + hydrogen atom ([H])	81.7
N-H	CCc1nc(C[NH])cs1 + hydrogen atom ([H])	100.0
C-H	CCc1nc(CN)[c]s1 + hydrogen atom ([H])	118.3

**C#CCCC(OC)OC**

bond	radicals formed	enthalpy of homolysis (kcal/mol)
C-C	[C]#C + [CH2]CC(OC)OC	125.0
C-C	C#C[CH2] + [CH2]C(OC)OC	79.9
C-C	C#CC[CH2] + CO[CH]OC	89.8
C-O	C#CCC[CH]OC + methoxy radical (C[O])	88.7
C-O	C#CCCC([O])OC + methyl radical ([CH3])	82.0
C-H	[C]#CCCC(OC)OC + hydrogen atom ([H])	133.2
C-H	C#C[CH]CC(OC)OC + hydrogen atom ([H])	89.2
C-H	C#CC[CH]C(OC)OC + hydrogen atom ([H])	100.9
C-H	C#CCC[C](OC)OC + hydrogen atom ([H])	96.0
C-H	C#CCCC(O[CH2])OC + hydrogen atom ([H])	96.0

**CC(C)(C)CNS(=O)(=O)c1cccc(F)c1**

bond	radicals formed	enthalpy of homolysis (kcal/mol)
C-C	methyl radical ([CH3]) + C[C](C)CNS(=O)(=O)c1cccc(F)c1	88.1
C-C	tert-butyl radical (C[C](C)C) + [CH2]NS(=O)(=O)c1cccc(F)c1	83.6
C-N	[CH2]C(C)(C)C + [NH]S(=O)(=O)c1cccc(F)c1	91.5
N-S	CC(C)(C)C[NH] + O=[S](=O)c1cccc(F)c1	74.9
C-S	CC(C)(C)CN[S](=O)=O + Fc1c[c]ccc1	84.4
C-F	CC(C)(C)CNS(=O)(=O)c1c[c]ccc1 + fluorine atom ([F])	126.1
C-H	[CH2]C(C)(C)CNS(=O)(=O)c1cccc(F)c1 + hydrogen atom ([H])	101.8
C-H	CC(C)(C)[CH]NS(=O)(=O)c1cccc(F)c1 + hydrogen atom ([H])	95.6
N-H	CC(C)(C)C[N]S(=O)(=O)c1cccc(F)c1 + hydrogen atom ([H])	100.5
C-H	CC(C)(C)CNS(=O)(=O)c1[c]ccc(F)c1 + hydrogen atom ([H])	115.2
C-H	CC(C)(C)CNS(=O)(=O)c1c[c]cc(F)c1 + hydrogen atom ([H])	113.4
C-H	CC(C)(C)CNS(=O)(=O)c1cc[c]c(F)c1 + hydrogen atom ([H])	115.6
C-H	CC(C)(C)CNS(=O)(=O)c1[c]c(F)ccc1 + hydrogen atom ([H])	116.7

**CCC(C)F**

bond	radicals formed	enthalpy of homolysis (kcal/mol)
C-C	methyl radical ([CH3]) + [CH2]C(C)F	91.1
C-C	ethyl radical ([CH2]C) + C[CH]F	90.9
C-C	CC[CH]F + methyl radical ([CH3])	92.4
C-F	C[CH]CC + fluorine atom ([F])	115.5
C-H	[CH2]CC(C)F + hydrogen atom ([H])	101.7
C-H	C[CH]C(C)F + hydrogen atom ([H])	99.8
C-H	CC[C](C)F + hydrogen atom ([H])	98.3
C-H	[CH2]C(F)CC + hydrogen atom ([H])	103.1

**NCOB(O)C1(Cl)CCCCCCS1**

bond	radicals formed	enthalpy of homolysis (kcal/mol)
C-N	amino radical ([NH2]) + [CH2]OB(O)C1(Cl)CCCCCCS1	90.8
C-O	[CH2]N + [O]B(O)C1(Cl)CCCCCCS1	92.2
B-O	NC[O] + O[B]C1(Cl)CCCCCCS1	138.3
B-O	NCO[B]C1(Cl)CCCCCCS1 + hydroxyl radical ([OH])	149.8
C-B	NCO[B]O + Cl[C]1CCCCCCS1	94.9
C-Cl	NCOB(O)[C]1CCCCCCS1 + chlorine atom ([Cl])	70.6
N-H	[NH]COB(O)C1(Cl)CCCCCCS1 + hydrogen atom ([H])	103.8
C-H	N[CH]OB(O)C1(Cl)CCCCCCS1 + hydrogen atom ([H])	97.8
O-H	NCOB([O])C1(Cl)CCCCCCS1 + hydrogen atom ([H])	116.7
C-H	NCOB(O)C1(Cl)[CH]CCCCCS1 + hydrogen atom ([H])	94.6
C-H	NCOB(O)C1(Cl)C[CH]CCCCS1 + hydrogen atom ([H])	94.0
C-H	NCOB(O)C1(Cl)CC[CH]CCCS1 + hydrogen atom ([H])	93.8
C-H	NCOB(O)C1(Cl)CCC[CH]CCS1 + hydrogen atom ([H])	97.0
C-H	NCOB(O)C1(Cl)CCCC[CH]CS1 + hydrogen atom ([H])	95.4
C-H	NCOB(O)C1(Cl)CCCCC[CH]S1 + hydrogen atom ([H])	93.8